Distorted molecules, calculated positions (pm) and forces (nN, ±0.014). Atoms in the order of the SMILES, hydrogens last

## C#C/C=C\C=N/C=C

Energy above the relaxed shape: 662 zJ

atom	x (pm)	y (pm)	z (pm)	Fx (nN)	Fy (nN)	Fz (nN)
C1	-310.1	-160.1	-188.0	34.832	5.019	5.470
C2	-177.5	-125.2	-181.0	-13.906	-3.536	-1.269
C3	-31.5	-103.8	-183.5	-7.430	-10.281	-10.496
C4	29.3	-51.0	-89.6	2.526	6.458	8.979
C5	-37.1	12.8	26.2	-11.050	-6.961	-9.049
N6	9.4	75.2	114.7	0.086	7.404	9.238
C7	135.0	112.0	126.3	6.035	1.263	6.832
C8	185.8	173.3	241.8	-7.757	-1.954	-4.530
H9	-395.4	-163.1	-210.9	-19.109	-0.858	-4.749
H10	14.8	-176.2	-265.3	-0.912	3.523	2.432
H11	129.3	-31.0	-90.5	4.294	-0.244	-0.482
H12	-158.2	4.5	32.6	4.354	-0.597	-0.926
H13	206.9	55.3	75.1	2.045	-0.283	-2.281
H14	285.1	182.9	246.3	5.676	0.865	0.844
H15	117.2	210.4	316.7	0.319	0.180	-0.012

## CS/C=C/C=C/C=C\c1ccc(N)cc1

Energy above the relaxed shape: 103 zJ

atom	x (pm)	y (pm)	z (pm)	Fx (nN)	Fy (nN)	Fz (nN)
C1	-139.2	434.0	-510.0	0.225	-4.365	-0.122
S2	-89.2	423.8	-336.2	0.348	1.203	-0.904
C3	-141.2	265.4	-301.0	-2.770	-2.842	-0.527
C4	-84.7	187.0	-205.8	-4.321	-1.828	-2.188
C5	-144.7	58.2	-167.6	3.908	-0.655	2.587
C6	-84.0	-24.4	-71.6	0.362	5.681	-3.136
C7	-132.0	-149.8	-39.1	-2.179	-2.758	0.230
C8	-89.4	-229.4	60.1	0.811	-3.170	1.138
C9	17.1	-207.0	159.2	-0.097	1.856	0.149
C10	31.4	-79.3	218.3	0.907	-0.789	0.560
C11	130.6	-56.1	314.1	0.589	-0.799	-0.412
C12	220.9	-157.5	351.0	-3.192	-2.270	-1.848
N13	320.3	-136.3	439.9	1.709	1.214	1.399
C14	199.7	-287.8	298.0	-0.441	2.354	-0.934
C15	103.6	-310.2	201.4	-1.134	3.098	0.656
H16	-245.4	412.4	-519.3	-0.053	0.207	0.120
H17	-118.3	529.0	-545.4	0.562	2.991	-0.875
H18	-84.5	359.3	-574.6	-0.663	1.195	1.319
H19	-235.4	226.0	-354.9	2.411	1.285	1.378
H20	3.3	219.5	-163.1	2.860	0.737	1.901
H21	-230.7	21.0	-218.6	-0.906	0.089	-0.485
H22	8.0	14.0	-25.2	-0.767	-0.417	-0.202
H23	-214.8	-188.9	-99.5	0.489	0.330	0.273
H24	-130.8	-332.3	67.4	0.109	1.304	-0.384
H25	-35.5	2.1	192.8	-0.037	-0.306	0.001
H26	142.8	40.1	361.0	-0.211	0.430	-0.052
H27	303.8	-59.0	500.9	0.179	0.559	0.351
H28	355.4	-214.7	490.7	0.081	-0.663	0.008
H29	263.0	-367.5	324.2	1.247	-1.262	0.776
H30	89.3	-403.9	158.1	-0.027	-2.407	-0.775